**Computed electron affinities of radicals (isolated molecules, 298.15 K, machine-learned potential, ±1.9 kJ/mol)**

radical            anion               electron affinity (kJ/mol)
CC(=O)O[N]C(=O)O   CC(=O)O[N-]C(=O)O   293.5
CC(=O)ONC([O])=O   CC(=O)ONC(=O)[O-]   397.4
[S]Cc1ccco1        [S-]Cc1ccco1        212.4
N[C](F)C(=O)OCF    N[C-](F)C(=O)OCF    145.7
[NH]CNc1nnns1      [NH-]CNc1nnns1      226.9
NC[N]c1nnns1       NC[N-]c1nnns1       305.5
[C]#CCC(O)C(C)O    [C-]#CCC(O)C(C)O    332.6
C#CCC([O])C(C)O    C#CCC([O-])C(C)O    270.3
C#CCC(O)C(C)[O]    C#CCC(O)C(C)[O-]    258.9
O=C(O)[N][SiH3]    O=C(O)[N-][SiH3]    329.2
[O]C(=O)CSCBr      O=C([O-])CSCBr      379.9
O=C(O)[CH]SCBr     O=C(O)[CH-]SCBr     224.3
C[Si](C)(C)C=N[O]  C[Si](C)(C)C=N[O-]  155.7